Geometry, calculated (isolated molecules, Å, at the energy minimum)

22
C7H9F3O3
C -3.783 0.999 -0.521
F 3.977 0.145 0.755
O -0.093 -1.598 -1.069
C 0.612 -0.778 1.061
C 2.815 0.033 1.376
C -0.273 0.811 -0.705
C -0.341 -0.580 -0.107
H 0.436 -2.644 0.807
H -1.360 0.304 -2.497
H -1.251 2.029 -2.191
H 0.770 -1.425 -1.458
H 0.413 -0.081 1.872
H 0.693 0.942 -1.196
C -1.398 1.061 -1.713
F 2.990 -0.689 2.480
H -4.730 0.974 -0.043
O 0.544 -2.055 1.564
F 2.437 1.257 1.774
H -1.346 -0.774 0.268
C -2.716 1.032 -1.081
O 1.934 -0.510 0.525
H -0.329 1.549 0.097

Structure: C#CCC[C@@H](O)[C@@H](O)OC(F)(F)F

24
C9H12O3
O -1.637 0.169 -0.141
H 0.929 3.551 2.100
H 4.432 3.296 -0.240
H -1.110 -3.887 -1.042
C -0.563 -3.050 -0.605
C 3.433 3.345 0.117
H -1.688 -1.560 -1.695
C 2.303 3.411 0.526
C 0.927 3.476 1.010
H -0.254 -2.166 -2.544
H 0.460 4.396 0.651
H 0.482 -3.350 -0.504
C 0.071 2.312 0.608
C 0.480 1.273 -0.118
C -1.141 -2.755 0.772
O -2.508 -2.407 0.719
C -0.660 -1.892 -1.575
H -0.960 2.336 0.941
H -1.066 -3.648 1.389
H 1.494 1.188 -0.480
O 0.148 -0.776 -1.146
H -2.546 -1.484 0.444
C -0.465 0.189 -0.451
H -0.559 -1.969 1.264

Structure: C#CC/C=C/C(=O)OCCCO

24
C9H12O3
O 0.527 0.602 0.841
H -1.739 -1.782 1.004
H 2.072 1.023 -0.347
C -0.007 -0.488 0.826
H 2.440 -2.449 1.195
H -3.433 -0.127 0.983
H 3.662 -1.674 -0.771
C 2.097 -1.577 0.645
H 1.062 -0.390 -1.721
H 2.566 -0.514 -2.623
C -1.457 -0.743 0.924
C -3.275 2.299 -0.006
H -1.236 1.923 0.376
C -4.160 2.778 -0.668
C -2.212 1.688 0.792
C 2.572 -1.623 -0.791
H -4.932 3.211 -1.254
O 2.639 0.797 -1.092
H -2.231 2.120 1.796
H 2.437 -0.676 1.148
O 0.656 -1.645 0.722
C 2.152 -0.419 -1.620
H 2.205 -2.537 -1.264
C -2.404 0.202 0.906

Structure: C#CC/C=C\C(=O)OCCCO

17
C4H8N3PS
C 1.958 0.713 1.404
N -3.712 0.091 0.133
C -1.635 0.091 -0.628
H 2.184 0.549 2.457
H 0.534 -0.730 -2.527
P 0.077 0.726 -0.650
H 0.658 -1.636 -1.009
S -3.683 -0.965 -1.140
H -0.165 0.999 1.716
H 2.635 0.089 0.821
H 2.177 1.755 1.171
N -2.112 -0.785 -1.496
H 0.281 -0.663 1.346
C 0.499 0.381 1.111
H 1.955 -0.521 -1.503
N -2.531 0.593 0.291
C 0.879 -0.687 -1.496

Structure: CC[P@@](C)c1nnsn1

20
C6H8ClF3O2
H -0.844 -2.077 1.460
C -0.360 0.522 0.865
H 0.021 -2.809 0.097
C -0.033 -1.946 0.749
H 0.583 0.759 1.356
O 0.063 -2.326 -2.337
Cl 1.479 -1.927 1.713
H 0.784 0.541 -1.536
C 0.881 -1.446 -2.206
H 1.692 -1.326 -2.944
O -0.766 1.634 0.048
F -1.274 3.716 -0.174
C -0.219 -0.671 -0.058
F 0.243 3.200 1.267
F -1.813 2.740 1.670
C 0.882 -0.449 -1.084
H -1.124 0.337 1.621
H 1.869 -0.469 -0.612
H -1.166 -0.798 -0.590
C -0.898 2.797 0.695

Structure: O=CC[C@@H](CCl)COC(F)(F)F

24
C9H12O3
H 0.112 2.881 1.757
C 0.544 -0.269 2.176
H 0.326 -2.410 1.867
H -2.157 -1.901 -2.209
C 0.616 2.061 2.255
H -0.162 -0.849 -3.083
H 1.679 2.065 2.026
H 0.484 2.120 3.332
H 1.914 0.026 -0.398
H 1.937 1.684 -1.051
O -0.549 1.496 -1.455
C 1.669 0.652 -1.257
H -2.344 -0.168 -1.990
O 1.467 -0.330 2.952
C -0.307 -0.815 -1.999
H -3.046 -1.241 0.151
C -1.771 -1.037 -1.665
H 2.246 0.276 -2.103
C -0.090 -1.459 1.565
C -1.071 -1.372 0.696
O 0.002 0.875 1.744
C -2.017 -1.234 -0.191
C 0.196 0.546 -1.545
H 0.323 -1.599 -1.576

Structure: COC(=O)C=C=CCCC(C)=O